Computed forces (±0.009 eV/Å), one bond to hydrogen stretched or pressed. Atoms in the order of the SMILES, hydrogens last

molecule	bond	relaxed length (Å)	length (Å)	force on H, away from its neighbour (eV/Å)	energy above the relaxed shape (eV)
N#C[C@@H](O)/C=C/B(O)O	C3–H10	1.093	1.422	-4.197	0.944
C=C[C@@H](N/C=C/Br)NC(C)=O	C5–H17	1.083	0.952	6.671	0.383
C=C[C@@H](S/C=C\c1ccccc1)C1CC1	C6–H21	1.083	1.301	-4.075	0.541
N#Cc1ccc(CN(C=O)CN)cc1	N12–H22	1.010	1.313	-5.346	1.112
O=C(O)/C=C\C=C/c1cccs1	C5–H15	1.082	1.300	-4.167	0.552
BCCOC	C3–H11	1.097	0.965	6.094	0.351
Cc1cccc(/C=C\Br)c1	C1–H11	1.088	1.001	3.723	0.148
C=CCC(=O)/N=C/C#CC	C1–H11	1.081	1.298	-4.143	0.546